Computed electron affinities of radicals (isolated molecules, 298.15 K, ±0.5 kcal/mol):

radical,anion,electron affinity (kcal/mol)
[CH2]C(=O)OC(N)C(=O)OCO,[CH2-]C(=O)OC(N)C(=O)OCO,55.2
CC(=O)O[C](N)C(=O)OCO,CC(=O)O[C-](N)C(=O)OCO,39.1
O=C([CH]c1ncno1)c1cccnc1,O=C([CH-]c1ncno1)c1cccnc1,72.5
CSC1C[C](C(F)(F)F)C(=O)O1,CSC1C[C-](C(F)(F)F)C(=O)O1,65.6